Reaction energies, calculated (gas phase, 298.15 K, ±0.4 to 0.8 kcal/mol):

{"reaction": "[SiH3]C=CS + Br (hydrogen bromide) = [SiH3]C(Br)CS", "type": "addition of hydrogen bromide to the C=C bond", "reaction_enthalpy_kcal_per_mol": -13.4}
{"reaction": "[SiH3]C=CS + Cl (hydrogen chloride) = [SiH3]CC(S)Cl", "type": "addition of hydrogen chloride to the C=C bond", "reaction_enthalpy_kcal_per_mol": -11.1}
{"reaction": "CC(=O)CC=C[N+](=O)[O-] + 3 [H][H] (hydrogen) = CC(=O)CC=CN + 2 O (water)", "type": "reduction of the nitro group with hydrogen", "reaction_enthalpy_kcal_per_mol": -112.2}
{"reaction": "CC(=O)CC=C[N+](=O)[O-] + CN (methylamine) = CN=C(C)CC=C[N+](=O)[O-] + O (water)", "type": "imine formation with methylamine", "reaction_enthalpy_kcal_per_mol": -0.7}
{"reaction": "Cc1ccc(C=C[N+](=O)[O-])cc1 + O[N+](=O)[O-] (nitric acid) = Cc1ccc(C=C[N+](=O)[O-])cc1[N+](=O)[O-] + O (water)", "type": "nitration of the aromatic ring with nitric acid", "reaction_enthalpy_kcal_per_mol": -26.9}
{"reaction": "Cc1ccc(C=C[N+](=O)[O-])cc1 + ClCl (chlorine) = Cc1ccc(C=C[N+](=O)[O-])cc1Cl + Cl (hydrogen chloride)", "type": "chlorination of the aromatic ring", "reaction_enthalpy_kcal_per_mol": -29.5}
{"reaction": "N#Cc1ccc(C=C[N+](=O)[O-])cc1 + ClCl (chlorine) = N#Cc1ccc(C=C[N+](=O)[O-])cc1Cl + Cl (hydrogen chloride)", "type": "chlorination of the aromatic ring", "reaction_enthalpy_kcal_per_mol": -26.6}
{"reaction": "N#Cc1ccc(C=C[N+](=O)[O-])cc1 + Cl (hydrogen chloride) = N#Cc1ccc(C(Cl)C[N+](=O)[O-])cc1", "type": "addition of hydrogen chloride to the C=C bond", "reaction_enthalpy_kcal_per_mol": -11.5}
{"reaction": "O=[N+]([O-])C=CCCO + ClCl (chlorine) = O=[N+]([O-])C=CCC(O)Cl + Cl (hydrogen chloride)", "type": "chlorination of a saturated carbon", "reaction_enthalpy_kcal_per_mol": -33.3}
{"reaction": "O=[N+]([O-])C=CCCO + O (water) = O=[N+]([O-])C(O)CCCO", "type": "addition of water to the C=C bond", "reaction_enthalpy_kcal_per_mol": -18.1}
{"reaction": "O=[N+]([O-])C=COC(F)(F)F + O (water) = O=[N+]([O-])C(O)COC(F)(F)F", "type": "addition of water to the C=C bond", "reaction_enthalpy_kcal_per_mol": -15.6}
{"reaction": "O=[N+]([O-])C=COC(F)(F)F + Br (hydrogen bromide) = O=[N+]([O-])C(Br)COC(F)(F)F", "type": "addition of hydrogen bromide to the C=C bond", "reaction_enthalpy_kcal_per_mol": -13.3}
{"reaction": "O=[N+]([O-])C=CS + [H][H] (hydrogen) = O=[N+]([O-])CCS", "type": "hydrogenation of the C=C bond", "reaction_enthalpy_kcal_per_mol": -28.9}
{"reaction": "O=[N+]([O-])C=CS + O (water) = O=[N+]([O-])C(O)CS", "type": "addition of water to the C=C bond", "reaction_enthalpy_kcal_per_mol": -14.0}
{"reaction": "O=[N+]([O-])C=Cc1ccco1 + Br (hydrogen bromide) = O=[N+]([O-])C(Br)Cc1ccco1", "type": "addition of hydrogen bromide to the C=C bond", "reaction_enthalpy_kcal_per_mol": -9.3}
{"reaction": "O=[N+]([O-])C=Cc1ccco1 + O[N+](=O)[O-] (nitric acid) = O=[N+]([O-])C=Cc1occc1[N+](=O)[O-] + O (water)", "type": "nitration of the aromatic ring with nitric acid", "reaction_enthalpy_kcal_per_mol": -24.5}
{"reaction": "BrC=CC1CO1 + C (methane) = C=CBr + CC1CO1 (methyloxirane)", "type": "exchange of groups with methane", "reaction_enthalpy_kcal_per_mol": 4.3}
{"reaction": "BrC=CC1CO1 + Cl (hydrogen chloride) = ClC(Br)CC1CO1", "type": "addition of hydrogen chloride to the C=C bond", "reaction_enthalpy_kcal_per_mol": -13.5}
{"reaction": "BrC=Cc1ccccc1 + O (water) = OC(CBr)c1ccccc1", "type": "addition of water to the C=C bond", "reaction_enthalpy_kcal_per_mol": -11.1}
{"reaction": "BrC=Cc1ccccc1 + ClCl (chlorine) = Clc1ccccc1C=CBr + Cl (hydrogen chloride)", "type": "chlorination of the aromatic ring", "reaction_enthalpy_kcal_per_mol": -28.7}
{"reaction": "BrC=Cc1cccs1 + Cl (hydrogen chloride) = ClC(Br)Cc1cccs1", "type": "addition of hydrogen chloride to the C=C bond", "reaction_enthalpy_kcal_per_mol": -10.2}
{"reaction": "BrC=Cc1cccs1 + [H][H] (hydrogen) = BrCCc1cccs1", "type": "hydrogenation of the C=C bond", "reaction_enthalpy_kcal_per_mol": -28.0}
{"reaction": "C#CC=C (vinylacetylene) + C (methane) = C#CC (propyne) + C=C (ethylene)", "type": "exchange of groups with methane", "reaction_enthalpy_kcal_per_mol": 5.4}
{"reaction": "C#CC=C (vinylacetylene) + O (water) = C#CC(C)O", "type": "addition of water to the C=C bond", "reaction_enthalpy_kcal_per_mol": -8.3}